# Effects of one substituent (computed, isolated molecules)

## Length of the N:N bond

substituent,molecule,length of the N:N bond (Å)
formyl,C#Cc1cc(C=O)[nH]n1,1.329
methoxycarbonyl,C#Cc1cc(C(=O)OC)[nH]n1,1.329
methylsulfonyl,C#Cc1cc(S(C)(=O)=O)[nH]n1,1.330
H,C#Cc1cc[nH]n1,1.339
cyclopropyl,C#Cc1cc(C2CC2)[nH]n1,1.341
bromo,C#Cc1cc(Br)[nH]n1,1.341
benzyl,C#Cc1cc(Cc2ccccc2)[nH]n1,1.341
isopropyl,C#Cc1cc(C(C)C)[nH]n1,1.342
methyl,C#Cc1cc(C)[nH]n1,1.342
amino,C#Cc1cc(N)[nH]n1,1.347
fluoro,C#Cc1cc(F)[nH]n1,1.348
hydroxy,C#Cc1cc(O)[nH]n1,1.351

substituent,molecule,length of the N:N bond (Å)
carboxy,CC(C)(C)c1cc(C(=O)O)n[nH]1,1.338
nitro,CC(C)(C)c1cc([N+](=O)[O-])n[nH]1,1.338
cyano,CC(C)(C)c1cc(C#N)n[nH]1,1.338
methoxycarbonyl,COC(=O)c1cc(C(C)(C)C)[nH]n1,1.338
methylsulfonyl,CC(C)(C)c1cc(S(C)(=O)=O)n[nH]1,1.340
phenyl,CC(C)(C)c1cc(-c2ccccc2)n[nH]1,1.344
hydroxymethyl,CC(C)(C)c1cc(CO)n[nH]1,1.348
aminomethyl,CC(C)(C)c1cc(CN)n[nH]1,1.349
isopropyl,CC(C)c1cc(C(C)(C)C)[nH]n1,1.350
cyclopropyl,CC(C)(C)c1cc(C2CC2)n[nH]1,1.351
acetamido,CC(=O)Nc1cc(C(C)(C)C)[nH]n1,1.351
hydroxy,CC(C)(C)c1cc(O)n[nH]1,1.358

## Length of the N=O bond

substituent,molecule,length of the N=O bond (Å)
bromo,O=C(CBr)OO[N+](=O)[O-],1.186
trifluoromethoxy,O=C(COC(F)(F)F)OO[N+](=O)[O-],1.186
chloro,O=C(CCl)OO[N+](=O)[O-],1.187
methylthio,CSCC(=O)OO[N+](=O)[O-],1.187
4-cyanophenyl,N#Cc1ccc(CC(=O)OO[N+](=O)[O-])cc1,1.187
difluoromethyl,O=C(CC(F)F)OO[N+](=O)[O-],1.187
dimethylamino,CN(C)CC(=O)OO[N+](=O)[O-],1.188
methoxycarbonyl,COC(=O)CC(=O)OO[N+](=O)[O-],1.188
methoxymethyl,COCCC(=O)OO[N+](=O)[O-],1.188
4-fluorophenyl,O=C(Cc1ccc(F)cc1)OO[N+](=O)[O-],1.188
isopropyl,CC(C)CC(=O)OO[N+](=O)[O-],1.189
trimethylsilyl,C[Si](C)(C)CC(=O)OO[N+](=O)[O-],1.190